Distorted molecules: computed forces (eV/Å, ±0.009) and positions (Å); atoms in the order of the SMILES, hydrogens last

# C#CC/C=C/[C@@H](C=O)C1CCC1

Energy above the relaxed shape: 0.22 eV

atom,Fx (eV/Å),Fy (eV/Å),Fz (eV/Å),x (Å),y (Å),z (Å)
C1,0.01,-0.02,0.04,-3.42,1.08,-2.61
C2,0.01,-0.94,-0.09,-3.18,0.04,-2.05
C3,0.75,4.23,3.36,-2.89,-1.28,-1.42
C4,-0.45,-0.52,-0.47,-1.47,-1.31,-0.84
C5,-0.17,0.03,-0.05,-0.54,-0.35,-0.91
C6,-0.03,0.02,0.07,0.85,-0.47,-0.36
C7,0.00,-0.01,-0.04,1.83,-0.40,-1.51
O8,-0.02,-0.01,0.01,2.63,0.48,-1.67
C9,0.02,-0.02,-0.02,1.13,0.59,0.69
C10,0.00,0.00,0.01,0.35,0.52,2.02
C11,-0.01,-0.02,0.03,1.64,0.97,2.74
C12,0.00,0.00,0.02,2.44,0.50,1.50
H13,0.01,0.04,0.03,-3.63,1.99,-3.11
H14,-0.56,-2.58,-2.16,-3.06,-2.05,-2.05
H15,0.34,-0.26,-0.74,-3.57,-1.35,-0.54
H16,0.08,0.01,0.04,-1.22,-2.25,-0.35
H17,0.02,0.00,-0.03,-0.80,0.59,-1.40
H18,0.00,0.00,0.00,0.96,-1.47,0.09
H19,0.00,0.01,0.01,1.75,-1.23,-2.24
H20,0.00,0.01,-0.01,1.04,1.58,0.24
H21,0.00,0.00,0.00,0.10,-0.51,2.27
H22,0.00,0.01,0.00,-0.54,1.13,2.12
H23,0.00,0.02,-0.01,1.68,2.06,2.84
H24,0.00,0.00,-0.01,1.87,0.52,3.70
H25,0.00,0.01,0.00,2.75,-0.54,1.61
H26,0.00,0.00,-0.01,3.28,1.09,1.17

# C/N=C(\CC(F)(F)F)OC(F)(F)F

Energy above the relaxed shape: 10.93 eV

atom,Fx (eV/Å),Fy (eV/Å),Fz (eV/Å),x (Å),y (Å),z (Å)
C1,10.41,-10.55,4.70,-1.17,-1.30,1.12
N2,-6.30,-4.98,-0.78,-0.70,-0.97,-0.07
C3,5.75,3.81,-9.92,0.10,-0.18,-0.02
C4,3.17,-15.76,3.70,0.99,0.68,0.56
C5,-0.65,20.16,2.03,0.38,1.61,1.07
F6,-9.80,-3.65,6.09,-0.66,1.66,1.60
F7,2.70,-0.93,2.12,1.13,2.49,1.78
F8,0.45,-0.73,-3.02,0.08,2.62,0.09
O9,0.70,0.99,3.38,0.57,0.06,-1.63
C10,2.24,-0.80,-4.10,-0.05,-0.49,-2.59
F11,-2.56,-1.24,1.67,0.76,0.08,-3.75
F12,-2.15,3.01,-0.10,-1.32,-0.38,-2.73
F13,2.28,-1.37,0.51,0.01,-1.81,-2.78
H14,-1.14,3.46,-1.38,-1.05,-2.58,1.38
H15,-1.86,0.17,-2.48,-0.30,-1.12,2.11
H16,-9.54,4.16,3.99,-1.89,-0.97,1.55
H17,7.30,2.06,-4.79,1.79,0.89,0.16
H18,-1.00,2.18,-1.62,1.40,-0.11,1.48